# Conformers, calculated (isolated molecules, atoms numbered as in the SMILES, hydrogens last, from a machine-learned potential, ±0.4 kJ/mol)

## CCO[C@@H]1CCCC[C@H](C)[C@@H]1CCn1ccc(S(C)(=O)=O)n1

conformer: shape, relative energy (kJ/mol)
- 1: C1-C2-O3-C4 -172°; C2-O3-C4-C5 -64°; C9-C11-C12-C13 60°; C11-C12-C13-N14 59°; C12-C13-N14-C15 77°, 0.0
- 2: C1-C2-O3-C4 -178°; C2-O3-C4-C5 -82°; C9-C11-C12-C13 170°; C11-C12-C13-N14 -176°; C12-C13-N14-C15 107°, 2.2
- 3: C1-C2-O3-C4 -177°; C2-O3-C4-C5 -71°; C9-C11-C12-C13 59°; C11-C12-C13-N14 57°; C12-C13-N14-C15 -114°, 5.1
- 4: C1-C2-O3-C4 162°; C2-O3-C4-C5 -159°; C9-C11-C12-C13 170°; C11-C12-C13-N14 -59°; C12-C13-N14-C15 140°, 5.4
- 5: C1-C2-O3-C4 -170°; C2-O3-C4-C5 -65°; C9-C11-C12-C13 157°; C11-C12-C13-N14 -179°; C12-C13-N14-C15 -95°, 9.0

## CCO[C@@H]1CCCC[C@H](C)[C@H]1CCn1ccc(S(C)(=O)=O)n1

- 1: C1-C2-O3-C4 -174°; C2-O3-C4-C5 -80°; C9-C11-C12-C13 54°; C11-C12-C13-N14 70°; C12-C13-N14-C15 -112°, 0.0
- 2: C1-C2-O3-C4 -172°; C2-O3-C4-C5 -75°; C9-C11-C12-C13 82°; C11-C12-C13-N14 -58°; C12-C13-N14-C15 115°, 0.9
- 3: C1-C2-O3-C4 -180°; C2-O3-C4-C5 -152°; C9-C11-C12-C13 74°; C11-C12-C13-N14 -69°; C12-C13-N14-C15 128°, 2.9
- 4: C1-C2-O3-C4 -173°; C2-O3-C4-C5 -67°; C9-C11-C12-C13 53°; C11-C12-C13-N14 66°; C12-C13-N14-C15 74°, 6.2
- 5: C1-C2-O3-C4 -71°; C2-O3-C4-C5 -125°; C9-C11-C12-C13 -81°; C11-C12-C13-N14 -59°; C12-C13-N14-C15 124°, 6.3

## CCO[C@@H]1CCCC[C@@H](NC(C)=O)CN1

- 1: C1-C2-O3-C4 174°; C2-O3-C4-C5 -169°; C8-C9-N10-C11 -79°; C9-N10-C11-C12 178°, 0.0
- 2: C1-C2-O3-C4 174°; C2-O3-C4-C5 -169°; C8-C9-N10-C11 -81°; C9-N10-C11-C12 -179°, 1.1
- 3: C1-C2-O3-C4 84°; C2-O3-C4-C5 -163°; C8-C9-N10-C11 -159°; C9-N10-C11-C12 -179°, 5.5
- 4: C1-C2-O3-C4 180°; C2-O3-C4-C5 -167°; C8-C9-N10-C11 -78°; C9-N10-C11-C12 -175°, 12.5

## CCO[C@@H]1CCCC[C@@H](NS(=O)(=O)[C@@H]2C[C@H]2C(C)(C)C)C1

- 1: C1-C2-O3-C4 -84°; C2-O3-C4-C5 -83°; C8-C9-N10-S11 -77°; C9-N10-S11-O12 22°; N10-S11-C14-C15 156°, 0.0
- 2: C1-C2-O3-C4 -179°; C2-O3-C4-C5 -80°; C8-C9-N10-S11 -66°; C9-N10-S11-O12 -166°; N10-S11-C14-C15 -76°, 5.7
- 3: C1-C2-O3-C4 -178°; C2-O3-C4-C5 -157°; C8-C9-N10-S11 -62°; C9-N10-S11-O12 63°; N10-S11-C14-C15 164°, 6.5
- 4: C1-C2-O3-C4 -175°; C2-O3-C4-C5 -78°; C8-C9-N10-S11 -84°; C9-N10-S11-O12 11°; N10-S11-C14-C15 31°, 7.7
- 5: C1-C2-O3-C4 -83°; C2-O3-C4-C5 -87°; C8-C9-N10-S11 -159°; C9-N10-S11-O12 -10°; N10-S11-C14-C15 40°, 9.2